Computed heats of reaction (gas phase, 298.15 K, ±4 kJ/mol)

| reaction | type | heat of reaction (kJ/mol) |
| --- | --- | --- |
| Oc1ccc2nc[nH]c2c1 + ClCl -> Oc1ccc2nc(Cl)[nH]c2c1 + Cl | chlorination of the aromatic ring | -117.5 |
| Oc1ccc2nc[nH]c2c1 + O[N+](=O)[O-] -> O=[N+]([O-])c1cc2nc[nH]c2cc1O + O | nitration of the aromatic ring with nitric acid | -141.6 |
| Oc1ccc2nc[nH]c2c1 + O[N+](=O)[O-] -> O=[N+]([O-])c1cc(O)cc2[nH]cnc12 + O | nitration of the aromatic ring with nitric acid | -106.4 |
| Oc1ccc2nc[nH]c2c1 + ClCl -> Oc1cc2[nH]cnc2cc1Cl + Cl | chlorination of the aromatic ring | -126.8 |
| Oc1nc2ccc(C(F)(F)F)cc2[nH]1 + O[N+](=O)[O-] -> O=[N+]([O-])c1cc(C(F)(F)F)cc2[nH]c(O)nc12 + O | nitration of the aromatic ring with nitric acid | -103.0 |
| Oc1nc2ccc(C(F)(F)F)cc2[nH]1 + C -> Cc1ccc2nc(O)[nH]c2c1 + FC(F)F | exchange of groups with methane | 27.5 |
| Oc1nc2ccc(C(F)(F)F)cc2[nH]1 + O[N+](=O)[O-] -> O=[N+]([O-])c1cc2nc(O)[nH]c2cc1C(F)(F)F + O | nitration of the aromatic ring with nitric acid | -93.5 |
| Oc1nc2ccc(C(F)(F)F)cc2[nH]1 + ClCl -> Oc1nc2c(Cl)cc(C(F)(F)F)cc2[nH]1 + Cl | chlorination of the aromatic ring | -115.2 |
| Oc1nc2ccc(C(F)(F)F)cc2[nH]1 + ClCl -> Oc1nc2cc(Cl)c(C(F)(F)F)cc2[nH]1 + Cl | chlorination of the aromatic ring | -106.7 |
| Oc1nc2ccc(C3CC3)cc2[nH]1 + ClCl -> Oc1nc2cc(Cl)c(C3CC3)cc2[nH]1 + Cl | chlorination of the aromatic ring | -121.1 |
| Oc1nc2ccc(C3CC3)cc2[nH]1 + [H][H] -> CCCc1ccc2nc(O)[nH]c2c1 | opening of the three-membered ring with hydrogen | -150.5 |
| Oc1nc2ccc(C3CC3)cc2[nH]1 + ClCl -> Oc1nc2ccc(C3CC3)c(Cl)c2[nH]1 + Cl | chlorination of the aromatic ring | -124.7 |
| Oc1nc2ccc(C3CC3)cc2[nH]1 + ClCl -> Oc1nc2ccc(C3(Cl)CC3)cc2[nH]1 + Cl | chlorination of a saturated carbon | -121.8 |
| Oc1nc2ccc(C3CC3)cc2[nH]1 + O[N+](=O)[O-] -> O=[N+]([O-])c1cc2nc(O)[nH]c2cc1C1CC1 + O | nitration of the aromatic ring with nitric acid | -119.7 |
| Oc1nc2ccc(C3CC3)cc2[nH]1 + ClCl -> Oc1nc2ccc(C3CC3Cl)cc2[nH]1 + Cl | chlorination of a saturated carbon | -117.7 |
| Oc1nc2ccc(C3CC3)cc2[nH]1 + O[N+](=O)[O-] -> O=[N+]([O-])c1c(C2CC2)ccc2nc(O)[nH]c12 + O | nitration of the aromatic ring with nitric acid | -127.1 |
| Oc1nc2ccc(C3CC3)cc2[nH]1 + [H][H] -> CC(C)c1ccc2nc(O)[nH]c2c1 | opening of the three-membered ring with hydrogen | -154.0 |
| Oc1nc2ccc(Cc3ccccc3)cc2[nH]1 + O[N+](=O)[O-] -> O=[N+]([O-])c1c(Cc2ccccc2)ccc2nc(O)[nH]c12 + O | nitration of the aromatic ring with nitric acid | -129.7 |
| Oc1nc2ccc(Cc3ccccc3)cc2[nH]1 + ClCl -> Oc1nc2ccc(Cc3ccc(Cl)cc3)cc2[nH]1 + Cl | chlorination of the aromatic ring | -123.8 |
| Oc1nc2ccc(Cc3ccccc3)cc2[nH]1 + O[N+](=O)[O-] -> O=[N+]([O-])c1cc(Cc2ccccc2)cc2[nH]c(O)nc12 + O | nitration of the aromatic ring with nitric acid | -112.8 |
| Oc1nc2ccc(Cc3ccccc3)cc2[nH]1 + ClCl -> Oc1nc2ccc(C(Cl)c3ccccc3)cc2[nH]1 + Cl | chlorination of a saturated carbon | -119.6 |
| Oc1nc2ccc(Cc3ccccc3)cc2[nH]1 + ClCl -> Oc1nc2c(Cl)cc(Cc3ccccc3)cc2[nH]1 + Cl | chlorination of the aromatic ring | -119.7 |
| Oc1nc2ccc(Cc3ccccc3)cc2[nH]1 + C -> Cc1ccc2nc(O)[nH]c2c1 + Cc1ccccc1 | exchange of groups with methane | 12.2 |
| Oc1nc2ccc(S)cc2[nH]1 + ClCl -> Oc1nc2ccc(S)c(Cl)c2[nH]1 + Cl | chlorination of the aromatic ring | -123.8 |
| Oc1nc2ccc(S)cc2[nH]1 + ClCl -> Oc1nc2cc(Cl)c(S)cc2[nH]1 + Cl | chlorination of the aromatic ring | -119.7 |
| Oc1nc2ccc(S)cc2[nH]1 + O[N+](=O)[O-] -> O=[N+]([O-])c1cc(S)cc2[nH]c(O)nc12 + O | nitration of the aromatic ring with nitric acid | -108.0 |
| Oc1nc2ccc(S)cc2[nH]1 + O[N+](=O)[O-] -> O=[N+]([O-])c1c(S)ccc2nc(O)[nH]c12 + O | nitration of the aromatic ring with nitric acid | -125.0 |
| Sc1ccc2nc(-c3ccccc3)[nH]c2c1 + O[N+](=O)[O-] -> O=[N+]([O-])c1ccc(-c2nc3ccc(S)cc3[nH]2)cc1 + O | nitration of the aromatic ring with nitric acid | -125.1 |
| Sc1ccc2nc(-c3ccccc3)[nH]c2c1 + ClCl -> Sc1ccc2nc(-c3ccccc3Cl)[nH]c2c1 + Cl | chlorination of the aromatic ring | -119.1 |
| Sc1ccc2nc(-c3ccccc3)[nH]c2c1 + O[N+](=O)[O-] -> O=[N+]([O-])c1cccc(-c2nc3ccc(S)cc3[nH]2)c1 + O | nitration of the aromatic ring with nitric acid | -126.4 |
| Sc1ccc2nc(-c3ccccc3)[nH]c2c1 + ClCl -> Sc1ccc2nc(-c3cccc(Cl)c3)[nH]c2c1 + Cl | chlorination of the aromatic ring | -121.7 |